Reaction enthalpies from bond strengths (computed, gas phase, 298.15 K, bond dissociation enthalpies in kcal/mol, machine-learned potential, ±0.5 kcal/mol)

O=Cc1cccc(C(=O)NCS)c1 + [H][H] (hydrogen) -> O=C(NCS)c1ccccc1 + C=O (formaldehyde): ΔH 2.2 kcal/mol
  broken: C-C in O=Cc1cccc(C(=O)NCS)c1 99.1, H-H in [H][H] (hydrogen) 104.1
  formed: C-H in O=C(NCS)c1ccccc1 112.9, C-H in C=O (formaldehyde) 88.1

C=CCNC(=O)CO + Cl (hydrogen chloride) -> C=CC(Cl)NC(=O)CO + [H][H] (hydrogen): ΔH 14.1 kcal/mol
  broken: C-H in C=CCNC(=O)CO 79.9, Cl-H in Cl (hydrogen chloride) 103.0
  formed: C-Cl in C=CC(Cl)NC(=O)CO 64.7, H-H in [H][H] (hydrogen) 104.1

C#CN1CCN(C=O)CC1 + Cl (hydrogen chloride) -> O=CN1CCN(Cl)CC1 + C#C (acetylene): ΔH 25.7 kcal/mol
  broken: N-C in C#CN1CCN(C=O)CC1 114.7, Cl-H in Cl (hydrogen chloride) 103.0
  formed: N-Cl in O=CN1CCN(Cl)CC1 58.8, C-H in C#C (acetylene) 133.2